Calculated positions (Å) and forces (eV/Å, ±0.009), distorted molecules. Atoms in the order of the SMILES, hydrogens last

N#CCCC[C@H](Cl)CC#N:

Energy above the relaxed shape: 0.585 eV

N1: at (-3.277, 1.471, -1.203); force (0.017, -0.009, 0.022)
C2: at (-2.469, 0.750, -1.607); force (-0.069, 0.066, -0.122)
C3: at (-1.431, -0.168, -2.078); force (-0.567, -0.763, 0.828)
C4: at (-0.815, -0.946, -0.851); force (6.753, 4.904, -5.113)
C5: at (-0.026, 0.104, 0.008); force (-0.928, -0.913, 0.328)
C6: at (0.727, -0.571, 1.139); force (0.049, 0.085, 0.058)
Cl7: at (-0.412, -1.416, 2.234); force (0.008, 0.007, 0.000)
C8: at (1.527, 0.415, 1.987); force (0.016, 0.014, 0.052)
C9: at (2.573, 1.053, 1.188); force (0.042, 0.020, -0.024)
N10: at (3.389, 1.531, 0.522); force (-0.039, -0.020, 0.022)
H11: at (-0.715, 0.405, -2.668); force (0.227, -0.182, 0.295)
H12: at (-1.896, -0.894, -2.743); force (-0.058, 0.077, -0.096)
H13: at (-1.455, -1.461, -0.357); force (-4.188, -3.285, 3.187)
H14: at (-0.001, -1.573, -1.338); force (-1.162, 0.181, 0.782)
H15: at (0.701, 0.688, -0.564); force (-0.171, -0.259, -0.287)
H16: at (-0.746, 0.806, 0.434); force (0.067, 0.077, 0.073)
H17: at (1.389, -1.344, 0.752); force (-0.010, 0.010, 0.001)
H18: at (1.988, -0.101, 2.827); force (0.006, 0.007, -0.001)
H19: at (0.863, 1.181, 2.387); force (0.009, -0.016, -0.006)

O=C(O)C[C@H]1C(=O)NC(=O)[C@@H]1CF:

Energy above the relaxed shape: 1.115 eV

O1: at (-1.736, 0.812, -1.291); force (-1.046, -1.402, 4.071)
C2: at (-2.144, 0.564, -0.095); force (1.591, 3.119, -5.560)
O3: at (-3.298, 1.058, 0.283); force (-0.175, -1.049, 2.385)
C4: at (-1.353, -0.089, 0.948); force (-0.585, 0.093, -0.234)
C5: at (-0.054, -0.568, 0.462); force (1.388, -2.781, -0.362)
C6: at (-0.210, -1.491, -0.780); force (-1.538, -1.547, -0.522)
O7: at (-1.058, -2.381, -0.959); force (1.936, 2.051, 0.542)
N8: at (0.816, -1.168, -1.663); force (-0.516, -1.085, -1.057)
C9: at (1.546, -0.072, -1.268); force (2.582, -0.449, -2.379)
O10: at (2.527, 0.321, -1.918); force (-1.769, -0.180, 1.525)
C11: at (1.006, 0.425, 0.015); force (0.460, 0.371, 1.873)
C12: at (2.117, 0.689, 1.069); force (-2.286, -3.417, 1.091)
F13: at (1.431, 1.145, 2.276); force (1.399, -0.462, -1.894)
H14: at (-3.707, 1.519, -0.418); force (-0.476, 0.693, -1.499)
H15: at (-1.210, 0.529, 1.814); force (-0.365, 0.316, 0.430)
H16: at (-1.972, -0.929, 1.152); force (-0.353, -0.941, 0.924)
H17: at (0.312, -1.301, 1.268); force (-0.017, 1.163, -1.021)
H18: at (0.966, -1.656, -2.596); force (-0.313, 1.019, 1.906)
H19: at (0.540, 1.357, -0.211); force (-0.380, 0.846, -0.119)
H20: at (2.635, -0.335, 1.306); force (-0.834, 2.082, -0.129)
H21: at (2.781, 1.370, 0.656); force (1.295, 1.561, 0.029)

ClC(Cl)CCc1ccco1:

Energy above the relaxed shape: 0.227 eV

Cl1: at (-1.772, -0.524, -2.477); force (0.146, 0.397, 0.330)
C2: at (-1.915, 0.080, -0.781); force (-2.884, -4.749, -0.344)
Cl3: at (-3.655, 0.437, -0.481); force (0.508, 0.215, -0.033)
C4: at (-1.508, -1.064, 0.176); force (0.310, 0.876, -0.199)
C5: at (-0.021, -1.399, 0.031); force (-0.012, -0.042, 0.083)
C6: at (0.850, -0.213, 0.224); force (0.018, -0.029, -0.029)
C7: at (1.679, 0.481, -0.597); force (-0.012, -0.021, -0.009)
C8: at (2.204, 1.567, 0.179); force (0.032, 0.044, -0.031)
C9: at (1.648, 1.451, 1.407); force (0.006, 0.005, 0.022)
O10: at (0.817, 0.373, 1.456); force (-0.014, 0.004, 0.023)
H11: at (-1.382, 0.920, -0.693); force (1.962, 3.152, 0.311)
H12: at (-1.705, -0.694, 1.183); force (0.021, -0.043, 0.065)
H13: at (-2.114, -1.956, 0.021); force (-0.091, 0.230, -0.203)
H14: at (0.231, -2.166, 0.764); force (0.024, -0.018, 0.003)
H15: at (0.175, -1.809, -0.957); force (0.005, -0.004, -0.014)
H16: at (1.885, 0.247, -1.626); force (-0.002, 0.003, 0.015)
H17: at (2.897, 2.325, -0.137); force (-0.017, -0.018, 0.011)
H18: at (1.736, 2.018, 2.315); force (-0.003, -0.003, -0.002)

O=[N+]([O-])/C=C/C[SiH3]:

Energy above the relaxed shape: 0.154 eV

O1: at (-3.030, 1.670, 1.267); force (-0.001, 0.000, 0.003)
N2: at (-1.875, 1.757, 0.868); force (0.008, -0.018, -0.019)
O3: at (-1.153, 2.731, 1.020); force (0.004, 0.010, 0.006)
C4: at (-1.362, 0.595, 0.162); force (-0.034, 0.017, 0.032)
C5: at (-0.121, 0.586, -0.315); force (0.011, -0.041, -0.024)
C6: at (0.490, -0.579, -1.006); force (-0.060, -0.012, -0.009)
Si7: at (1.738, -1.455, 0.105); force (-1.875, -1.810, -0.831)
H8: at (-2.091, -0.195, 0.091); force (0.007, 0.002, -0.005)
H9: at (0.481, 1.471, -0.154); force (0.008, 0.018, 0.005)
H10: at (1.018, -0.247, -1.901); force (0.009, 0.002, -0.011)
H11: at (-0.271, -1.299, -1.314); force (0.005, 0.014, -0.006)
H12: at (2.672, -0.564, 0.521); force (1.964, 1.873, 0.874)
H13: at (2.389, -2.538, -0.655); force (-0.017, -0.028, -0.013)
H14: at (1.036, -2.013, 1.275); force (-0.028, -0.028, -0.001)

CP(C)CN(C=O)CCN:

Energy above the relaxed shape: 10.781 eV

C1: at (0.454, -0.780, 2.267); force (11.745, -2.146, -7.826)
P2: at (0.401, -1.351, 0.375); force (-5.085, 0.054, 3.600)
C3: at (-1.022, -2.921, 0.696); force (5.313, 0.462, -1.541)
C4: at (-1.172, -0.232, 0.278); force (3.532, 0.920, -9.356)
N5: at (-0.564, 1.175, -0.073); force (-0.128, 2.200, -0.932)
C6: at (-0.463, 2.200, 0.942); force (-0.193, -5.939, -1.793)
O7: at (-0.578, 1.849, 2.076); force (-0.662, 0.950, 2.042)
C8: at (-0.353, 1.649, -1.464); force (-1.853, -4.639, -3.117)
C9: at (0.869, 0.698, -2.226); force (9.750, 28.590, -3.455)
N10: at (2.177, 1.136, -1.454); force (-6.150, 5.351, -4.277)
H11: at (1.107, 0.055, 2.322); force (-0.381, 0.861, 0.740)
H12: at (1.360, -1.794, 2.523); force (-1.895, 2.693, -0.290)
H13: at (-0.171, -1.139, 2.818); force (-7.855, -2.697, 6.188)
H14: at (-0.344, -3.701, 1.047); force (-0.572, -0.117, 0.487)
H15: at (-1.776, -2.611, 1.322); force (-1.619, 0.603, 1.126)
H16: at (-1.184, -3.141, -0.332); force (-1.024, -0.138, -0.613)
H17: at (-1.781, 0.094, 0.973); force (-3.010, 0.071, 4.274)
H18: at (-1.827, -0.522, -0.812); force (1.606, 0.786, 3.229)
H19: at (-0.062, 3.057, 0.552); force (0.684, 2.736, -0.797)
H20: at (-0.118, 2.653, -1.602); force (0.563, 1.703, 0.533)
H21: at (-1.402, 1.481, -2.228); force (2.666, 0.288, 2.361)
H22: at (0.529, -0.002, -2.129); force (-9.979, -24.517, 3.172)
H23: at (1.003, 1.033, -3.375); force (-0.537, -0.824, 2.761)
H24: at (2.044, 0.603, -0.757); force (-0.089, -4.733, 7.014)
H25: at (2.768, 0.770, -2.035); force (5.174, -2.514, -3.527)

CC(=O)O[C@H](c1ccccc1)P(C)C:

Energy above the relaxed shape: 5.070 eV

C1: at (0.874, 2.982, -1.781); force (1.858, -1.333, 1.008)
C2: at (1.078, 1.359, -1.559); force (-1.010, 4.991, -1.836)
O3: at (1.358, 0.655, -2.478); force (0.371, -0.869, 0.291)
O4: at (0.733, 1.008, -0.324); force (-0.445, 7.751, -1.071)
C5: at (0.849, -0.212, -0.095); force (-2.312, -9.454, 1.646)
C6: at (-0.507, -1.006, -0.439); force (1.608, 8.140, 1.760)
C7: at (-0.627, -2.265, -0.562); force (0.810, -11.236, -2.679)
C8: at (-1.822, -3.075, -0.886); force (0.617, 3.516, 0.571)
C9: at (-3.038, -2.332, -0.914); force (6.469, 0.962, 1.271)
C10: at (-2.909, -0.996, -0.640); force (-1.418, 5.053, 0.229)
C11: at (-1.608, -0.188, -0.418); force (-5.498, -5.653, -1.229)
P12: at (1.197, -0.677, 1.647); force (1.750, 1.599, 0.272)
C13: at (2.743, 0.484, 1.674); force (-4.181, -1.846, 5.854)
C14: at (-0.001, 0.413, 2.551); force (2.308, 3.894, 0.277)
H15: at (1.300, 3.223, -2.782); force (-0.570, -0.269, 0.776)
H16: at (-0.204, 3.185, -1.720); force (0.459, 0.082, 0.040)
H17: at (1.484, 3.581, -0.992); force (-1.332, -1.108, -1.209)
H18: at (1.511, -0.633, -0.785); force (1.707, -1.232, -0.489)
H19: at (0.343, -2.945, -0.694); force (-1.815, 1.699, 0.671)
H20: at (-1.796, -4.100, -1.211); force (0.375, -0.163, 0.290)
H21: at (-3.868, -2.782, -1.155); force (-4.556, -2.002, -1.101)
H22: at (-3.993, -0.364, -0.673); force (3.228, -1.515, 0.195)
H23: at (-1.781, 0.805, -0.260); force (0.358, 2.438, 0.383)
H24: at (3.469, 0.041, 1.228); force (4.555, -2.763, -3.320)
H25: at (3.065, 0.495, 2.742); force (-0.276, 0.238, -0.580)
H26: at (2.580, 1.426, 1.377); force (-0.835, 3.349, -1.259)
H27: at (-0.947, 0.000, 2.454); force (-1.963, -0.475, -0.296)
H28: at (0.026, 1.641, 2.148); force (-0.215, -3.639, 1.061)
H29: at (0.231, 0.456, 3.668); force (-0.049, -0.156, -1.526)